# Calculated bond strengths of CN(C)CNCN(C)C (gas phase, 298.15 K, from a machine-learned potential, ±0.5 kcal/mol)

bond	radicals formed	bond dissociation enthalpy (kcal/mol)
C-N	methyl radical ([CH3]) + C[N]CNCN(C)C	78.3
C-N	C[N]C + [CH2]NCN(C)C	74.1
C-N	[CH2]N(C)C + CN(C)C[NH]	76.9
C-H	[CH2]N(C)CNCN(C)C + hydrogen atom ([H])	92.5
C-H	CN(C)[CH]NCN(C)C + hydrogen atom ([H])	91.8
N-H	CN(C)C[N]CN(C)C + hydrogen atom ([H])	94.5